**Bond dissociation enthalpy by substituent (computed, gas phase, 298.15 K, ±0.5 kcal/mol)**

substituent	molecule	product	bond dissociation enthalpy (kcal/mol)
dihydroxyboryl	CP(C)C(O)(C#N)CB(O)O	CP(C)[C](C#N)CB(O)O + [OH]	80.1
4-chlorophenyl	CP(C)C(O)(C#N)Cc1ccc(Cl)cc1	CP(C)[C](C#N)Cc1ccc(Cl)cc1 + [OH]	81.9
carbamoyl	CP(C)C(O)(C#N)CC(N)=O	CP(C)[C](C#N)CC(N)=O + [OH]	82.0
silyl	CP(C)C(O)(C#N)C[SiH3]	CP(C)[C](C#N)C[SiH3] + [OH]	78.1
4-(trifluoromethyl)phenyl	CP(C)C(O)(C#N)Cc1ccc(C(F)(F)F)cc1	CP(C)[C](C#N)Cc1ccc(C(F)(F)F)cc1 + [OH]	81.7
cyanomethyl	CP(C)C(O)(C#N)CCC#N	CP(C)[C](C#N)CCC#N + [OH]	80.5
4-pyridyl	CP(C)C(O)(C#N)Cc1ccncc1	CP(C)[C](C#N)Cc1ccncc1 + [OH]	81.7
H	CP(C)C(C)(O)C#N	C[C](C#N)P(C)C + [OH]	80.3

substituent	molecule	product	bond dissociation enthalpy (kcal/mol)
acetoxy	CC(=O)OCOC(=O)CN	CC(=O)O[CH]OC(=O)CN + [H]	102.1
methyl	CCOC(=O)CN	C[CH]OC(=O)CN + [H]	97.9
benzyl	NCC(=O)OCCc1ccccc1	NCC(=O)O[CH]Cc1ccccc1 + [H]	98.8
fluoro	NCC(=O)OCF	NCC(=O)O[CH]F + [H]	101.7
bromo	NCC(=O)OCBr	NCC(=O)O[CH]Br + [H]	99.6
isopropyl	CC(C)COC(=O)CN	CC(C)[CH]OC(=O)CN + [H]	98.5
ethynyl	C#CCOC(=O)CN	C#C[CH]OC(=O)CN + [H]	87.5
formyl	NCC(=O)OCC=O	NCC(=O)O[CH]C=O + [H]	89.2
cyano	N#CCOC(=O)CN	N#C[CH]OC(=O)CN + [H]	90.6
amino	NCOC(=O)CN	N[CH]OC(=O)CN + [H]	96.5
tert-butyl	CC(C)(C)COC(=O)CN	CC(C)(C)[CH]OC(=O)CN + [H]	98.9
cyclopropyl	NCC(=O)OCC1CC1	NCC(=O)O[CH]C1CC1 + [H]	96.4
methoxy	COCOC(=O)CN	CO[CH]OC(=O)CN + [H]	97.8
aminomethyl	NCCOC(=O)CN	NC[CH]OC(=O)CN + [H]	99.4
acetyl	CC(=O)COC(=O)CN	CC(=O)[CH]OC(=O)CN + [H]	89.3
methoxycarbonyl	COC(=O)COC(=O)CN	COC(=O)[CH]OC(=O)CN + [H]	94.8
trifluoromethyl	NCC(=O)OCC(F)(F)F	NCC(=O)O[CH]C(F)(F)F + [H]	99.9
chloro	NCC(=O)OCCl	NCC(=O)O[CH]Cl + [H]	97.0
vinyl	C=CCOC(=O)CN	C=C[CH]OC(=O)CN + [H]	83.2
phenyl	NCC(=O)OCc1ccccc1	NCC(=O)O[CH]c1ccccc1 + [H]	87.7

substituent	molecule	product	bond dissociation enthalpy (kcal/mol)
cyano	CN(C)CNS(=O)(=O)c1cccc(C#N)c1	CN(C)CN[S](=O)=O + N#Cc1c[c]ccc1	84.6
acetamido	CC(=O)Nc1cccc(S(=O)(=O)NCN(C)C)c1	CC(=O)Nc1c[c]ccc1 + CN(C)CN[S](=O)=O	85.0
carboxy	CN(C)CNS(=O)(=O)c1cccc(C(=O)O)c1	CN(C)CN[S](=O)=O + O=C(O)c1c[c]ccc1	84.3
cyclopropyl	CN(C)CNS(=O)(=O)c1cccc(C2CC2)c1	CN(C)CN[S](=O)=O + [c]1cccc(C2CC2)c1	84.6
trifluoromethyl	CN(C)CNS(=O)(=O)c1cccc(C(F)(F)F)c1	CN(C)CN[S](=O)=O + FC(F)(F)c1c[c]ccc1	85.1
formyl	CN(C)CNS(=O)(=O)c1cccc(C=O)c1	CN(C)CN[S](=O)=O + O=Cc1c[c]ccc1	84.0
bromo	CN(C)CNS(=O)(=O)c1cccc(Br)c1	CN(C)CN[S](=O)=O + Brc1c[c]ccc1	84.1
chloro	CN(C)CNS(=O)(=O)c1cccc(Cl)c1	CN(C)CN[S](=O)=O + Clc1c[c]ccc1	84.4
mercapto	CN(C)CNS(=O)(=O)c1cccc(S)c1	CN(C)CN[S](=O)=O + Sc1c[c]ccc1	84.1
hydroxy	CN(C)CNS(=O)(=O)c1cccc(O)c1	CN(C)CN[S](=O)=O + Oc1c[c]ccc1	84.9
methylthio	CSc1cccc(S(=O)(=O)NCN(C)C)c1	CSc1c[c]ccc1 + CN(C)CN[S](=O)=O	85.1
H	CN(C)CNS(=O)(=O)c1ccccc1	CN(C)CN[S](=O)=O + [c]1ccccc1	84.8
isopropyl	CC(C)c1cccc(S(=O)(=O)NCN(C)C)c1	CC(C)c1c[c]ccc1 + CN(C)CN[S](=O)=O	85.4
methyl	Cc1cccc(S(=O)(=O)NCN(C)C)c1	Cc1c[c]ccc1 + CN(C)CN[S](=O)=O	85.0
dimethylamino	CN(C)CNS(=O)(=O)c1cccc(N(C)C)c1	CN(C)CN[S](=O)=O + CN(C)c1c[c]ccc1	85.7
amino	CN(C)CNS(=O)(=O)c1cccc(N)c1	CN(C)CN[S](=O)=O + Nc1c[c]ccc1	85.4
methoxy	COc1cccc(S(=O)(=O)NCN(C)C)c1	COc1c[c]ccc1 + CN(C)CN[S](=O)=O	85.1
aminomethyl	CN(C)CNS(=O)(=O)c1cccc(CN)c1	CN(C)CN[S](=O)=O + NCc1c[c]ccc1	85.3
hydroxymethyl	CN(C)CNS(=O)(=O)c1cccc(CO)c1	CN(C)CN[S](=O)=O + OCc1c[c]ccc1	84.3
methylsulfonyl	CN(C)CNS(=O)(=O)c1cccc(S(C)(=O)=O)c1	CN(C)CN[S](=O)=O + CS(=O)(=O)c1c[c]ccc1	84.4